## Tautomeric equilibria (computed, gas phase, 298.15 K, ±0.03 eV)

{"tautomer_a": "C=c1ccoc1=C(O)NC(O)=C1CCCCC1S", "tautomer_b": "Cc1ccoc1C(=O)NC(=O)C1CCCCC1S", "delta_h_a_to_b_ev": -2.428, "delta_g_a_to_b_ev": -2.451}
{"tautomer_a": "Cc1ccoc1C(O)=NC(=O)C1CCCCC1S", "tautomer_b": "Cc1ccoc1C(=O)NC(=O)C1CCCCC1S", "delta_h_a_to_b_ev": -0.459, "delta_g_a_to_b_ev": -0.471}
{"tautomer_a": "C=C1C=COC1C(=O)NC(O)=C1CCCCC1S", "tautomer_b": "Cc1ccoc1C(=O)NC(=O)C1CCCCC1S", "delta_h_a_to_b_ev": -1.423, "delta_g_a_to_b_ev": -1.440}
{"tautomer_a": "Cc1ccoc1C(=O)NC(O)=C1CCCCC1S", "tautomer_b": "Cc1ccoc1C(=O)NC(=O)C1CCCCC1S", "delta_h_a_to_b_ev": -0.673, "delta_g_a_to_b_ev": -0.652}